Computed positions (Å), a relaxed molecule. Atoms in the order of the SMILES, hydrogens last

C=C/C=C(/F)C(=O)CC(=O)O:

18
C=C/C=C(/F)C(=O)CC(=O)O
C 1.55 0.31 -3.47
C 0.83 -0.05 -2.40
C 0.50 0.91 -1.37
C -0.19 0.68 -0.25
F -0.39 1.70 0.61
C -0.79 -0.59 0.24
O -0.81 -1.59 -0.44
C -1.38 -0.56 1.63
C -0.31 -0.41 2.67
O 0.87 -0.42 2.45
O -0.83 -0.28 3.90
H 1.91 1.32 -3.60
H 1.80 -0.41 -4.24
H 0.47 -1.06 -2.28
H 0.86 1.93 -1.50
H -2.09 0.26 1.74
H -1.91 -1.50 1.80
H -0.08 -0.21 4.51